## Conformers of C[Si](C)(CC(F)F)Oc1ccncc1 (computed, isolated molecules, atoms numbered as in the SMILES, hydrogens last, ±0.004 eV)

conformer	shape	energy above the lowest (eV)
1	C1-Si2-C4-C5 -88°; Si2-C4-C5-F6 -68°; C1-Si2-O8-C9 -173°; Si2-O8-C9-C10 -13°	0.000
2	C1-Si2-C4-C5 171°; Si2-C4-C5-F6 62°; C1-Si2-O8-C9 167°; Si2-O8-C9-C10 2°	0.010
3	C1-Si2-C4-C5 -64°; Si2-C4-C5-F6 59°; C1-Si2-O8-C9 63°; Si2-O8-C9-C10 0°	0.013
4	C1-Si2-C4-C5 -88°; Si2-C4-C5-F6 173°; C1-Si2-O8-C9 -55°; Si2-O8-C9-C10 -15°	0.013
5	C1-Si2-C4-C5 -66°; Si2-C4-C5-F6 56°; C1-Si2-O8-C9 -60°; Si2-O8-C9-C10 -175°	0.018